Calculated conformers (isolated molecules, atoms numbered as in the SMILES, hydrogens last, machine-learned potential, ±0.4 kJ/mol)

CN1CN[C@H]2CS[C@@H]2C1

| conformer | shape | energy above the lowest (kJ/mol) |
| --- | --- | --- |
| 1 | C1 on N2 equatorial; C6 on C5 equatorial; S7 on C8 equatorial | 0.0 |
| 2 | C1 on N2 axial; C6 on C5 equatorial; S7 on C8 equatorial | 6.5 |
| 3 | C1 on N2 axial; C6 on C5 equatorial; S7 on C8 equatorial | 10.2 |
| 4 | differs in other angles | 18.9 |

CC(=O)[C@H]1CCC[C@H](N)O1

| conformer | shape | energy above the lowest (kJ/mol) |
| --- | --- | --- |
| 1 | C1-C2-C4-C5 -165°; C7-C8-N9-H22 -60°; C2 on C4 axial; N9 on C8 equatorial | 0.0 |
| 2 | C1-C2-C4-C5 56°; C7-C8-N9-H22 -64°; C2 on C4 axial; N9 on C8 equatorial | 5.0 |
| 3 | C1-C2-C4-C5 -166°; C7-C8-N9-H22 177°; C2 on C4 axial; N9 on C8 equatorial | 14.7 |
| 4 | C1-C2-C4-C5 -101°; C7-C8-N9-H22 -178° | 15.0 |
| 5 | C1-C2-C4-C5 -151°; C7-C8-N9-H22 -60° | 17.1 |

CC(=O)[C@H]1CCC[C@@H](N)O1

| conformer | shape | energy above the lowest (kJ/mol) |
| --- | --- | --- |
| 1 | C1-C2-C4-C5 -109°; C7-C8-N9-H22 61°; C2 on C4 equatorial; N9 on C8 equatorial | 0.0 |
| 2 | C1-C2-C4-C5 59°; C7-C8-N9-H22 177°; C2 on C4 equatorial; N9 on C8 equatorial | 12.8 |
| 3 | C1-C2-C4-C5 -107°; C7-C8-N9-H22 -171°; C2 on C4 equatorial; N9 on C8 equatorial | 14.0 |
| 4 | C1-C2-C4-C5 -110°; C7-C8-N9-H22 40°; C2 on C4 equatorial; N9 on C8 equatorial | 16.8 |

c1cc(OCCCC[C@H]2C[C@H]3CCC[C@]34CC[C@@H]4C2)ncn1

| conformer | shape | energy above the lowest (kJ/mol) |
| --- | --- | --- |
| 1 | C2-C3-O4-C5 -179°; C3-O4-C5-C6 180°; O4-C5-C6-C7 67°; C5-C6-C7-C8 -177°; C6-C7-C8-C9 -171° | 0.0 |
| 2 | C2-C3-O4-C5 -174°; C3-O4-C5-C6 74°; O4-C5-C6-C7 41°; C5-C6-C7-C8 57°; C6-C7-C8-C9 -177° | 2.7 |
| 3 | C2-C3-O4-C5 -178°; C3-O4-C5-C6 83°; O4-C5-C6-C7 174°; C5-C6-C7-C8 65°; C6-C7-C8-C9 169° | 3.7 |
| 4 | C2-C3-O4-C5 179°; C3-O4-C5-C6 -82°; O4-C5-C6-C7 -170°; C5-C6-C7-C8 -61°; C6-C7-C8-C9 -171° | 4.6 |
| 5 | C2-C3-O4-C5 180°; C3-O4-C5-C6 180°; O4-C5-C6-C7 77°; C5-C6-C7-C8 -63°; C6-C7-C8-C9 -170° | 5.9 |

O=C(O)c1cnc[nH]1

| conformer | shape | energy above the lowest (kJ/mol) |
| --- | --- | --- |
| 1 | O1-C2-O3-H9 0°; O1-C2-C4-C5 -180° | 0.0 |
| 2 | O1-C2-O3-H9 0°; O1-C2-C4-C5 0° | 5.8 |
| 3 | O1-C2-O3-H9 -180°; O1-C2-C4-C5 -180° | 19.0 |

CC(=O)NCN=C=O

| conformer | shape | energy above the lowest (kJ/mol) |
| --- | --- | --- |
| 1 | C1-C2-N4-C5 178°; C2-N4-C5-N6 177°; N4-C5-N6-C7 -179° | 0.0 |
| 2 | C1-C2-N4-C5 -15°; C2-N4-C5-N6 -74°; N4-C5-N6-C7 -174° | 3.9 |
| 3 | C1-C2-N4-C5 -1°; C2-N4-C5-N6 180°; N4-C5-N6-C7 -179° | 16.9 |